## Geometry of CC(C)(C)[C@@H]1CC[C@H](C)CC1, C11H22, computed (isolated molecules, Å, at the energy minimum)

33
CC(C)(C)[C@@H]1CC[C@H](C)CC1 C11H22
C -1.2374 2.0417 1.6357
C -0.7934 1.6375 0.2279
C -2.0314 1.2550 -0.5843
C -0.1418 2.8612 -0.4202
C 0.2331 0.4793 0.3140
C 0.8102 0.0632 -1.0423
C 1.8841 -1.0128 -0.8942
C 1.3768 -2.2554 -0.1628
C 0.3879 -3.0541 -1.0066
C 0.7791 -1.8366 1.1805
C -0.2977 -0.7631 1.0362
H -0.3749 2.2618 2.2678
H -1.8576 2.9380 1.5890
H -1.8235 1.2619 2.1194
H -2.5586 0.4104 -0.1410
H -2.7260 2.0961 -0.6165
H -1.7764 0.9990 -1.6124
H 0.0943 2.6911 -1.4695
H 0.7803 3.1324 0.0979
H -0.8191 3.7150 -0.3702
H 1.0706 0.8649 0.9133
H 1.2444 0.9228 -1.5525
H 0.0068 -0.3079 -1.6835
H 2.2701 -1.2906 -1.8776
H 2.7235 -0.5926 -0.3317
H 2.2343 -2.9040 0.0365
H 0.0613 -3.9482 -0.4745
H -0.5017 -2.4754 -1.2534
H 0.8469 -3.3678 -1.9447
H 1.5805 -1.4436 1.8135
H 0.3696 -2.7094 1.6943
H -0.6656 -0.4995 2.0275
H -1.1485 -1.1701 0.4844

Rotational constants (GHz): 1.959, 0.677, 0.632